Calculated conformers (isolated molecules, atoms numbered as in the SMILES, hydrogens last, ±0.4 kJ/mol)

CS(=O)(=O)c1cccc(/C=C\CN)c1

conformer  shape                                                                              energy above the lowest (kJ/mol)
1          C1-S2-C5-C6 87°; C8-C9-C10-C11 144°; C10-C11-C12-N13 -144°; C11-C12-N13-H25 -176°  0.0
2          C1-S2-C5-C6 89°; C8-C9-C10-C11 -36°; C10-C11-C12-N13 92°; C11-C12-N13-H25 51°      1.2
3          C1-S2-C5-C6 85°; C8-C9-C10-C11 139°; C10-C11-C12-N13 115°; C11-C12-N13-H25 176°    1.8
4          C1-S2-C5-C6 -90°; C8-C9-C10-C11 38°; C10-C11-C12-N13 142°; C11-C12-N13-H25 176°    2.5
5          C1-S2-C5-C6 -88°; C8-C9-C10-C11 143°; C10-C11-C12-N13 113°; C11-C12-N13-H25 -65°   3.2

CS(=O)(=O)c1cccc(/C=C/C[N+](=O)[O-])c1

conformer  shape                                                                               energy above the lowest (kJ/mol)
1          C1-S2-C5-C6 -89°; C8-C9-C10-C11 168°; C10-C11-C12-N13 117°; C11-C12-N13-O14 -119°   0.0
2          C1-S2-C5-C6 -90°; C8-C9-C10-C11 171°; C10-C11-C12-N13 115°; C11-C12-N13-O14 -114°   0.0
3          C1-S2-C5-C6 -89°; C8-C9-C10-C11 -175°; C10-C11-C12-N13 118°; C11-C12-N13-O14 -125°  0.1
4          C1-S2-C5-C6 90°; C8-C9-C10-C11 0°; C10-C11-C12-N13 117°; C11-C12-N13-O14 -119°      0.1
5          C1-S2-C5-C6 -89°; C8-C9-C10-C11 17°; C10-C11-C12-N13 119°; C11-C12-N13-O14 53°      0.8